# Calculated conformers of Nc1ccc(C[C@@H](O)S)cc1 (isolated molecules, atoms numbered as in the SMILES, hydrogens last, ±0.1 kcal/mol)

conformer  shape                                                                                          relative energy (kcal/mol)
1          H12-N1-C2-C3 -156°; C4-C5-C6-C7 -103°; C5-C6-C7-O8 -68°; C6-C7-O8-H19 165°; C6-C7-S9-H20 -54°  0.00
2          H12-N1-C2-C3 156°; C4-C5-C6-C7 85°; C5-C6-C7-O8 -60°; C6-C7-O8-H19 64°; C6-C7-S9-H20 171°      0.14
3          H12-N1-C2-C3 -27°; C4-C5-C6-C7 101°; C5-C6-C7-O8 169°; C6-C7-O8-H19 170°; C6-C7-S9-H20 -58°    1.02
4          H12-N1-C2-C3 27°; C4-C5-C6-C7 99°; C5-C6-C7-O8 65°; C6-C7-O8-H19 174°; C6-C7-S9-H20 -57°       1.06
5          H12-N1-C2-C3 156°; C4-C5-C6-C7 100°; C5-C6-C7-O8 170°; C6-C7-O8-H19 70°; C6-C7-S9-H20 180°     1.24